Bond strengths (calculated, gas phase, 298.15 K, from a machine-learned potential, ±3 kJ/mol):

C=C(C)c1ccc(Oc2ccccc2)[nH]1:

| bond | radicals formed | bond dissociation enthalpy (kJ/mol) |
| --- | --- | --- |
| C-C | C=[C]c1ccc(Oc2ccccc2)[nH]1 + methyl radical ([CH3]) | 398 |
| C-C | C=[C]C + [c]1ccc(Oc2ccccc2)[nH]1 | 516 |
| C-O | C=C(C)c1cc[c][nH]1 + phenoxy radical ([O]c1ccccc1) | 361 |
| C-O | C=C(C)c1ccc([O])[nH]1 + phenyl radical ([c]1ccccc1) | 247 |
| C-H | [CH]=C(C)c1ccc(Oc2ccccc2)[nH]1 + hydrogen atom ([H]) | 473 |
| C-H | [CH2]C(=C)c1ccc(Oc2ccccc2)[nH]1 + hydrogen atom ([H]) | 377 |
| C-H | C=C(C)c1[c]cc(Oc2ccccc2)[nH]1 + hydrogen atom ([H]) | 498 |
| C-H | C=C(C)c1c[c]c(Oc2ccccc2)[nH]1 + hydrogen atom ([H]) | 505 |
| C-H | C=C(C)c1ccc(Oc2[c]cccc2)[nH]1 + hydrogen atom ([H]) | 480 |
| C-H | C=C(C)c1ccc(Oc2c[c]ccc2)[nH]1 + hydrogen atom ([H]) | 472 |
| C-H | C=C(C)c1ccc(Oc2cc[c]cc2)[nH]1 + hydrogen atom ([H]) | 475 |
| N-H | C=C(C)C1=CC=C(Oc2ccccc2)[N]1 + hydrogen atom ([H]) | 331 |

O=C=C(Cc1ccc([N+](=O)[O-])cc1)[N+](=O)[O-]:

| bond | radicals formed | bond dissociation enthalpy (kJ/mol) |
| --- | --- | --- |
| C-C | O=C=[C][N+](=O)[O-] + [CH2]c1ccc([N+](=O)[O-])cc1 | 368 |
| C-C | [CH2]C(=C=O)[N+](=O)[O-] + O=[N+]([O-])c1cc[c]cc1 | 393 |
| C-H | O=C=C([CH]c1ccc([N+](=O)[O-])cc1)[N+](=O)[O-] + hydrogen atom ([H]) | 347 |
| C-H | O=C=C(Cc1[c]cc([N+](=O)[O-])cc1)[N+](=O)[O-] + hydrogen atom ([H]) | 474 |
| C-H | O=C=C(Cc1c[c]c([N+](=O)[O-])cc1)[N+](=O)[O-] + hydrogen atom ([H]) | 484 |
| C-N | O=C=C(Cc1cc[c]cc1)[N+](=O)[O-] + O=[N+][O-] | 304 |
| C-N | O=C=[C]Cc1ccc([N+](=O)[O-])cc1 + O=[N+][O-] | 250 |

O=Cc1ccc2cc(O)oc2c1:

| bond | radicals formed | bond dissociation enthalpy (kJ/mol) |
| --- | --- | --- |
| C-C | formyl radical ([CH]=O) + Oc1cc2cc[c]cc2o1 | 423 |
| C-O | O=Cc1ccc2c[c]oc2c1 + hydroxyl radical ([OH]) | 504 |
| C-H | O=[C]c1ccc2cc(O)oc2c1 + hydrogen atom ([H]) | 381 |
| C-H | O=Cc1[c]cc2cc(O)oc2c1 + hydrogen atom ([H]) | 476 |
| C-H | O=Cc1c[c]c2cc(O)oc2c1 + hydrogen atom ([H]) | 477 |
| C-H | O=Cc1ccc2[c]c(O)oc2c1 + hydrogen atom ([H]) | 511 |
| O-H | [O]c1cc2ccc(C=O)cc2o1 + hydrogen atom ([H]) | 293 |
| C-H | O=Cc1[c]c2oc(O)cc2cc1 + hydrogen atom ([H]) | 486 |